## Conformers (computed, gas phase, atoms numbered as in the SMILES, hydrogens last, machine-learned potential, ±0.1 kcal/mol)

### C#C[C@]1(/C=N\O)NCC[C@@H]1C(N)=O

conformer,shape,ΔE (kcal/mol)
1,C2-C3-C4-N5 64°; C4-N5-O6-H16 -179°; C9-C10-C11-N12 159°; C10-C11-N12-H23 167°; hydrogen bond N12-H···O6 2.10 Å,0.00
2,C2-C3-C4-N5 -167°; C4-N5-O6-H16 18°; C9-C10-C11-N12 169°; C10-C11-N12-H23 -179°; hydrogen bond O6-H···N7 1.81 Å,0.54
3,C2-C3-C4-N5 -73°; C4-N5-O6-H16 178°; C9-C10-C11-N12 -63°; C10-C11-N12-H23 -172°; hydrogen bond N7-H···O6 2.15 Å; hydrogen bond N12-H···N7 2.10 Å,0.59
4,C2-C3-C4-N5 -68°; C4-N5-O6-H16 179°; C9-C10-C11-N12 -32°; C10-C11-N12-H23 -168°; hydrogen bond N7-H···O6 2.27 Å,2.29
5,C2-C3-C4-N5 -176°; C4-N5-O6-H16 178°; C9-C10-C11-N12 170°; C10-C11-N12-H23 -3°; hydrogen bond N7-H···O6 2.14 Å,2.77

### C#C[C@]1(C=O)CCCC[C@H]1S[C@H](O)F

conformer,shape,ΔE (kcal/mol)
1,C2-C3-C4-O5 104°; C9-C10-S11-C12 -115°; C10-S11-C12-O13 -40°; S11-C12-O13-H27 -37°; C2 on C3 axial; C4 on C3 equatorial; S11 on C10 axial; hydrogen bond O13-H···O5 1.84 Å,0.00
2,C2-C3-C4-O5 -109°; C9-C10-S11-C12 -97°; C10-S11-C12-O13 173°; S11-C12-O13-H27 -52°; C2 on C3 axial; C4 on C3 equatorial; S11 on C10 axial,2.03
3,C2-C3-C4-O5 -111°; C9-C10-S11-C12 -122°; C10-S11-C12-O13 -46°; S11-C12-O13-H27 -39°; C2 on C3 equatorial; C4 on C3 axial; S11 on C10 equatorial,2.26
4,C2-C3-C4-O5 -112°; C9-C10-S11-C12 -142°; C10-S11-C12-O13 168°; S11-C12-O13-H27 -51°; C2 on C3 equatorial; C4 on C3 axial; S11 on C10 equatorial,2.45
5,C2-C3-C4-O5 158°; C9-C10-S11-C12 77°; C10-S11-C12-O13 -165°; S11-C12-O13-H27 -54°; C2 on C3 equatorial; C4 on C3 axial; S11 on C10 equatorial,5.75

### C#C[C@]1(C=O)CCCC[C@@H]1S[C@H](O)F

conformer,shape,ΔE (kcal/mol)
1,C2-C3-C4-O5 144°; C9-C10-S11-C12 108°; C10-S11-C12-O13 74°; S11-C12-O13-H27 -30°; C2 on C3 axial; C4 on C3 equatorial; S11 on C10 equatorial; hydrogen bond O13-H···O5 1.87 Å,0.00
2,C2-C3-C4-O5 152°; C9-C10-S11-C12 117°; C10-S11-C12-O13 -63°; S11-C12-O13-H27 -48°; C2 on C3 axial; C4 on C3 equatorial; S11 on C10 equatorial,2.03
3,C2-C3-C4-O5 -169°; C9-C10-S11-C12 77°; C10-S11-C12-O13 166°; S11-C12-O13-H27 -50°; C2 on C3 axial; C4 on C3 equatorial; S11 on C10 equatorial,3.69
4,C2-C3-C4-O5 160°; C9-C10-S11-C12 178°; C10-S11-C12-O13 -168°; S11-C12-O13-H27 -54°; C2 on C3 axial; C4 on C3 equatorial; S11 on C10 equatorial,4.39

### C#C[C@]1(CC(=O)N2[C@H]3CCS[C@H]32)CCCCSCC1

conformer,shape,ΔE (kcal/mol)
1,C2-C3-C4-C5 48°; C3-C4-C5-O6 57°; C4-C5-N7-C8 144°,0.00
2,C2-C3-C4-C5 -177°; C3-C4-C5-O6 -77°; C4-C5-N7-C8 148°,0.71
3,C2-C3-C4-C5 -171°; C3-C4-C5-O6 99°; C4-C5-N7-C8 -74°,1.57
4,C2-C3-C4-C5 172°; C3-C4-C5-O6 -105°; C4-C5-N7-C8 -109°,4.80

### C#C[C@]1(CC(=O)O[C@H]2CCCCNC2)CC[C@@H](NN)C[C@H]1C#N

conformer,shape,ΔE (kcal/mol)
1,C2-C3-C4-C5 -57°; C3-C4-C5-O6 -72°; C4-C5-O7-C8 -178°; C5-O7-C8-C9 150°; C16-C17-N18-N19 -69°; C2 on C3 equatorial; C4 on C3 axial; N18 on C17 equatorial; C22 on C21 equatorial,0.00
2,C2-C3-C4-C5 -58°; C3-C4-C5-O6 -10°; C4-C5-O7-C8 179°; C5-O7-C8-C9 -72°; C16-C17-N18-N19 -175°; C2 on C3 equatorial; C4 on C3 axial; N18 on C17 equatorial; C22 on C21 equatorial; hydrogen bond N13-H···O6 2.23 Å,1.80
3,C2-C3-C4-C5 46°; C3-C4-C5-O6 -103°; C4-C5-O7-C8 -172°; C5-O7-C8-C9 -77°; C16-C17-N18-N19 -175°; C2 on C3 equatorial; C4 on C3 axial; N18 on C17 equatorial; C22 on C21 equatorial; hydrogen bond N13-H···O6 2.25 Å,3.55
4,C2-C3-C4-C5 -53°; C3-C4-C5-O6 -67°; C4-C5-O7-C8 -178°; C5-O7-C8-C9 82°; C16-C17-N18-N19 -176°; C2 on C3 equatorial; C4 on C3 axial; N18 on C17 equatorial; C22 on C21 equatorial,3.61
5,C2-C3-C4-C5 63°; C3-C4-C5-O6 -82°; C4-C5-O7-C8 -173°; C5-O7-C8-C9 161°; C16-C17-N18-N19 56°; C2 on C3 equatorial; C4 on C3 axial; N18 on C17 equatorial; C22 on C21 equatorial,3.92

### C#C[C@]1(CC)C[C@H](NC)[C@H](C)[C@H]1SC

conformer,shape,ΔE (kcal/mol)
1,C2-C3-C4-C5 -61°; C6-C7-N8-C9 70°; C10-C12-S13-C14 -163°,0.00
2,C2-C3-C4-C5 -61°; C6-C7-N8-C9 67°; C10-C12-S13-C14 -159°,0.46
3,C2-C3-C4-C5 -65°; C6-C7-N8-C9 166°; C10-C12-S13-C14 -168°,0.65
4,C2-C3-C4-C5 -180°; C6-C7-N8-C9 73°; C10-C12-S13-C14 -161°,1.45
5,C2-C3-C4-C5 -63°; C6-C7-N8-C9 75°; C10-C12-S13-C14 -99°,1.51